Effects of one substituent, calculated (gas phase, 298.15 K, machine-learned potential, ±0.02 eV)

**Bond dissociation enthalpy**

| substituent | molecule | product | bond dissociation enthalpy (eV) |
| --- | --- | --- | --- |
| dihydroxyboryl | COCc1cccc(CB(O)O)c1 | COCc1c[c]ccc1 + [CH2]B(O)O | 4.338 |
| chloro | COCc1cccc(CCl)c1 | COCc1c[c]ccc1 + [CH2]Cl | 4.369 |
| trimethylsilyl | COCc1cccc(C[Si](C)(C)C)c1 | COCc1c[c]ccc1 + [CH2][Si](C)(C)C | 4.461 |
| H | COCc1cccc(C)c1 | COCc1c[c]ccc1 + [CH3] | 4.469 |
| hydroxymethyl | COCc1cccc(CCO)c1 | COCc1c[c]ccc1 + [CH2]CO | 4.513 |

| substituent | molecule | product | bond dissociation enthalpy (eV) |
| --- | --- | --- | --- |
| phenyl | NC(=O)c1cccc(-c2ccccc2)c1 | NC(=O)c1[c]ccc(-c2ccccc2)c1 + [H] | 4.821 |
| methylthio | CSc1cccc(C(N)=O)c1 | CSc1cc[c]c(C(N)=O)c1 + [H] | 4.837 |
| bromo | NC(=O)c1cccc(Br)c1 | NC(=O)c1[c]ccc(Br)c1 + [H] | 4.842 |
| amino | NC(=O)c1cccc(N)c1 | NC(=O)c1[c]ccc(N)c1 + [H] | 4.854 |
| methylsulfonyl | CS(=O)(=O)c1cccc(C(N)=O)c1 | CS(=O)(=O)c1cc[c]c(C(N)=O)c1 + [H] | 4.871 |

**Deprotonation enthalpy**

| substituent | molecule | product | deprotonation enthalpy (eV) |
| --- | --- | --- | --- |
| trifluoromethoxy | CC(=O)OCOC(F)(F)F | [CH2-]C(=O)OCOC(F)(F)F | 15.550 |
| trifluoromethyl | CC(=O)OCC(F)(F)F | [CH2-]C(=O)OCC(F)(F)F | 15.701 |
| methoxymethyl | COCCOC(C)=O | [CH2-]C(=O)OCCOC | 16.039 |
| cyclobutyl | CC(=O)OCC1CCC1 | [CH2-]C(=O)OCC1CCC1 | 16.072 |
| methyl | ethyl acetate, CCOC(C)=O | [CH2-]C(=O)OCC | 16.177 |